Calculated enthalpies of homolysis (gas phase, 298.15 K, ±0.6 kcal/mol)

**CC(=O)OCC=CC(=O)CF**

bond,radicals formed,enthalpy of homolysis (kcal/mol)
C-H,CC(=O)OCC=[C]C(=O)CF + hydrogen atom ([H]),113.3
C-H,CC(=O)OC[C]=CC(=O)CF + hydrogen atom ([H]),110.1
C-F,[CH2]C(=O)C=CCOC(C)=O + fluorine atom ([F]),104.4
C-C,[CH2]OC(C)=O + [CH]=CC(=O)CF,101.5
C-O,acetyl radical (C[C]=O) + [O]CC=CC(=O)CF,100.0
C-H,[CH2]C(=O)OCC=CC(=O)CF + hydrogen atom ([H]),98.5
C-C,[CH]=CCOC(C)=O + O=[C]CF,97.9
C-C,methyl radical ([CH3]) + O=[C]OCC=CC(=O)CF,95.1
C-H,CC(=O)OCC=CC(=O)[CH]F + hydrogen atom ([H]),90.4
C-C,CC(=O)OCC=C[C]=O + [CH2]F,82.8
C-H,CC(=O)O[CH]C=CC(=O)CF + hydrogen atom ([H]),78.8
C-O,CC([O])=O + [CH2]C=CC(=O)CF,69.7

**CC(=O)OCC=CC(=O)CN(C)C**

bond,radicals formed,enthalpy of homolysis (kcal/mol)
C-H,CC(=O)OCC=[C]C(=O)CN(C)C + hydrogen atom ([H]),109.6
C-H,CC(=O)OC[C]=CC(=O)CN(C)C + hydrogen atom ([H]),108.9
C-C,[CH2]OC(C)=O + [CH]=CC(=O)CN(C)C,100.3
C-O,acetyl radical (C[C]=O) + CN(C)CC(=O)C=CC[O],99.8
C-H,[CH2]C(=O)OCC=CC(=O)CN(C)C + hydrogen atom ([H]),98.5
C-C,[CH]=CCOC(C)=O + CN(C)C[C]=O,95.3
C-C,methyl radical ([CH3]) + CN(C)CC(=O)C=CCO[C]=O,94.6
C-H,[CH2]N(C)CC(=O)C=CCOC(C)=O + hydrogen atom ([H]),94.3
C-H,CC(=O)O[CH]C=CC(=O)CN(C)C + hydrogen atom ([H]),79.3
C-N,C[N]CC(=O)C=CCOC(C)=O + methyl radical ([CH3]),79.1
C-H,CC(=O)OCC=CC(=O)[CH]N(C)C + hydrogen atom ([H]),76.1
C-C,CC(=O)OCC=C[C]=O + [CH2]N(C)C,74.8
C-N,[CH2]C(=O)C=CCOC(C)=O + C[N]C,73.5
C-O,CC([O])=O + [CH2]C=CC(=O)CN(C)C,70.0

**CC(=O)OCC=CC(=O)COC(C)=O**

bond,radicals formed,enthalpy of homolysis (kcal/mol)
C-H,CC(=O)OC[C]=CC(=O)COC(C)=O + hydrogen atom ([H]),109.9
C-H,CC(=O)OCC=[C]C(=O)COC(C)=O + hydrogen atom ([H]),108.2
C-C,[CH2]OC(C)=O + [CH]=CC(=O)COC(C)=O,100.0
C-O,acetyl radical (C[C]=O) + CC(=O)OCC(=O)C=CC[O],99.7
C-O,CC(=O)OCC=CC(=O)C[O] + acetyl radical (C[C]=O),99.5
C-H,[CH2]C(=O)OCC(=O)C=CCOC(C)=O + hydrogen atom ([H]),98.8
C-H,[CH2]C(=O)OCC=CC(=O)COC(C)=O + hydrogen atom ([H]),98.5
C-C,[CH]=CCOC(C)=O + CC(=O)OC[C]=O,97.4
C-C,CC(=O)OCC=CC(=O)CO[C]=O + methyl radical ([CH3]),96.1
C-C,methyl radical ([CH3]) + CC(=O)OCC(=O)C=CCO[C]=O,95.0
C-H,CC(=O)O[CH]C(=O)C=CCOC(C)=O + hydrogen atom ([H]),90.4
C-O,[CH2]C(=O)C=CCOC(C)=O + CC([O])=O,81.8
C-C,CC(=O)OCC=C[C]=O + [CH2]OC(C)=O,81.6
C-H,CC(=O)O[CH]C=CC(=O)COC(C)=O + hydrogen atom ([H]),79.7
C-O,CC([O])=O + [CH2]C=CC(=O)COC(C)=O,71.2

**CC(=O)OCC=CC(=O)CS(C)(=O)=O**

bond,radicals formed,enthalpy of homolysis (kcal/mol)
C-H,CC(=O)OC[C]=CC(=O)CS(C)(=O)=O + hydrogen atom ([H]),111.4
C-H,CC(=O)OCC=[C]C(=O)CS(C)(=O)=O + hydrogen atom ([H]),109.0
C-H,[CH2]S(=O)(=O)CC(=O)C=CCOC(C)=O + hydrogen atom ([H]),104.8
C-C,[CH2]OC(C)=O + [CH]=CC(=O)CS(C)(=O)=O,101.6
C-O,acetyl radical (C[C]=O) + CS(=O)(=O)CC(=O)C=CC[O],100.9
C-C,[CH]=CCOC(C)=O + CS(=O)(=O)C[C]=O,100.8
C-H,CC(=O)OCC=CC(=O)[CH]S(C)(=O)=O + hydrogen atom ([H]),100.5
C-H,[CH2]C(=O)OCC=CC(=O)CS(C)(=O)=O + hydrogen atom ([H]),99.6
C-C,methyl radical ([CH3]) + CS(=O)(=O)CC(=O)C=CCO[C]=O,96.4
C-C,CC(=O)OCC=C[C]=O + [CH2]S(C)(=O)=O,86.4
C-H,CC(=O)O[CH]C=CC(=O)CS(C)(=O)=O + hydrogen atom ([H]),80.2
C-S,CC(=O)OCC=CC(=O)C[S](=O)=O + methyl radical ([CH3]),75.1
C-O,CC([O])=O + [CH2]C=CC(=O)CS(C)(=O)=O,71.0
C-S,[CH2]C(=O)C=CCOC(C)=O + C[S](=O)=O,66.4

**CC(=O)OCC=CC(=O)C[N+](=O)[O-]**

bond,radicals formed,enthalpy of homolysis (kcal/mol)
C-H,CC(=O)OC[C]=CC(=O)C[N+](=O)[O-] + hydrogen atom ([H]),110.5
C-H,CC(=O)OCC=[C]C(=O)C[N+](=O)[O-] + hydrogen atom ([H]),107.3
C-C,[CH2]OC(C)=O + [CH]=CC(=O)C[N+](=O)[O-],100.5
C-O,acetyl radical (C[C]=O) + [O]CC=CC(=O)C[N+](=O)[O-],100.4
C-H,[CH2]C(=O)OCC=CC(=O)C[N+](=O)[O-] + hydrogen atom ([H]),98.5
C-C,[CH]=CCOC(C)=O + O=[C]C[N+](=O)[O-],98.4
C-H,CC(=O)OCC=CC(=O)[CH][N+](=O)[O-] + hydrogen atom ([H]),95.8
C-C,methyl radical ([CH3]) + O=[C]OCC=CC(=O)C[N+](=O)[O-],95.8
C-C,CC(=O)OCC=C[C]=O + [CH2][N+](=O)[O-],79.8
C-H,CC(=O)O[CH]C=CC(=O)C[N+](=O)[O-] + hydrogen atom ([H]),78.5
C-O,CC([O])=O + [CH2]C=CC(=O)C[N+](=O)[O-],69.8
C-N,[CH2]C(=O)C=CCOC(C)=O + O=[N+][O-],51.7

**CC(C)(C)CC(=O)C=CCBr**

bond,radicals formed,enthalpy of homolysis (kcal/mol)
C-H,CC(C)(C)CC(=O)[C]=CCBr + hydrogen atom ([H]),108.5
C-H,CC(C)(C)CC(=O)C=[C]CBr + hydrogen atom ([H]),108.4
C-H,[CH2]C(C)(C)CC(=O)C=CCBr + hydrogen atom ([H]),102.4
C-C,[CH]=CC(=O)CC(C)(C)C + [CH2]Br,100.3
C-C,CC(C)(C)C[C]=O + [CH]=CCBr,95.1
C-H,CC(C)(C)[CH]C(=O)C=CCBr + hydrogen atom ([H]),91.5
C-C,methyl radical ([CH3]) + C[C](C)CC(=O)C=CCBr,85.8
C-C,[CH2]C(C)(C)C + O=[C]C=CCBr,83.6
C-H,CC(C)(C)CC(=O)C=C[CH]Br + hydrogen atom ([H]),81.9
C-C,tert-butyl radical (C[C](C)C) + [CH2]C(=O)C=CCBr,80.1
C-Br,[CH2]C=CC(=O)CC(C)(C)C + bromine atom ([Br]),52.4